Proton affinities, computed (gas phase, 298.15 K, ±0.02 eV)

CN(C)CNc1cccc(Cl)c1

ion formed                atom  proton affinity (eV)
C[NH+](C)CNc1cccc(Cl)c1   N     9.917
CN(C)C[NH2+]c1cccc(Cl)c1  N     9.498

CSc1ccc(-c2ccccc2)cc1

ion formed                 atom  proton affinity (eV)
C[SH+]c1ccc(-c2ccccc2)cc1  S     8.865

CCC(CC(C)C)C(=O)NCc1ccccc1

ion formed                      atom  proton affinity (eV)
CCC(CC(C)C)C(=[OH+])NCc1ccccc1  O     9.555

CC(=O)CC=CC=Nc1ccc(N)cc1

ion formed                     atom  proton affinity (eV)
CC(=O)CC=CC=[NH+]c1ccc(N)cc1   N     10.366
CC(=O)CC=CC=Nc1ccc([NH3+])cc1  N     9.307
CC(=[OH+])CC=CC=Nc1ccc(N)cc1   O     8.871

CCOC1COSC1

ion formed      atom  proton affinity (eV)
CCOC1CO[SH+]C1  S     8.747
CC[OH+]C1COSC1  O     8.533
CCOC1C[OH+]SC1  O     8.417

Nc1ccc(C2CN=NN2)cc1

ion formed                atom  proton affinity (eV)
[NH3+]c1ccc(C2CN=NN2)cc1  N     8.987

O=CCNC(=O)CN[N+](=O)[O-]

ion formed                     atom  proton affinity (eV)
O=CCNC(=[OH+])CN[N+](=O)[O-]   O     9.002
O=CCNC(=O)C[NH2+][N+](=O)[O-]  N     8.419